## Bond lengths and angles, computed (gas phase, atoms numbered as in the SMILES, hydrogens last)

### CC(=O)C[C@@H]1C=CCC[C@H]1O

bond,length (Å)
C1-C2,1.505
C2=O3,1.215
C2-C4,1.511
C4-C5,1.534
C5-C6,1.510
C6=C7,1.334
C7-C8,1.499
C8-C9,1.521
C9-C10,1.517
C10-O11,1.412
C10-C5,1.533
C1-H12,1.090
C1-H13,1.085
C1-H14,1.090
C4-H15,1.094
C4-H16,1.096
C5-H17,1.096
C6-H18,1.085
C7-H19,1.083
C8-H20,1.094
C8-H21,1.091
C9-H22,1.089
C9-H23,1.093
C10-H24,1.101
O11-H25,0.966

angle,value (degrees)
C1-C2-O3,121.1
C1-C2-C4,115.9
O3-C2-C4,123.0
C2-C4-C5,117.4
C4-C5-C6,107.9
C4-C5-C10,113.3
C6-C5-C10,110.6
C5-C6-C7,124.9
C6-C7-C8,122.9
C7-C8-C9,110.5
C8-C9-C10,111.3
C9-C10-O11,107.2
C9-C10-C5,111.0
O11-C10-C5,113.3

### CC(=O)C[C@@H]1C=CCC[C@H]1[Si](C)(C)C

bond,length (Å)
C1-C2,1.507
C2=O3,1.212
C2-C4,1.515
C4-C5,1.529
C5-C6,1.504
C6=C7,1.335
C7-C8,1.499
C8-C9,1.524
C9-C10,1.533
C10-Si11,1.895
Si11-C12,1.872
Si11-C13,1.873
Si11-C14,1.867
C10-C5,1.543
C1-H15,1.091
C1-H16,1.090
C1-H17,1.085
C4-H18,1.096
C4-H19,1.094
C5-H20,1.095
C6-H21,1.085
C7-H22,1.084
C8-H23,1.095
C8-H24,1.092
C9-H25,1.095
C9-H26,1.091
C10-H27,1.097
C12-H28,1.091
C12-H29,1.090
C12-H30,1.092
C13-H31,1.092
C13-H32,1.091
C13-H33,1.091
C14-H34,1.091
C14-H35,1.091
C14-H36,1.091

angle,value (degrees)
C1-C2-O3,121.8
C1-C2-C4,116.1
O3-C2-C4,122.1
C2-C4-C5,113.7
C4-C5-C6,109.9
C4-C5-C10,112.0
C6-C5-C10,111.7
C5-C6-C7,124.6
C6-C7-C8,123.1
C7-C8-C9,111.0
C8-C9-C10,111.7
C9-C10-Si11,115.1
C9-C10-C5,110.5
Si11-C10-C5,112.1

### CC(=O)C[C@@H]1C=CCC[C@@H]1c1ccc(F)cc1

bond,length (Å)
C1-C2,1.503
C2=O3,1.212
C2-C4,1.521
C4-C5,1.535
C5-C6,1.503
C6=C7,1.334
C7-C8,1.500
C8-C9,1.523
C9-C10,1.526
C10-C11,1.513
C11:C12,1.394
C12:C13,1.394
C13:C14,1.380
C14-F15,1.344
C14:C16,1.384
C16:C17,1.388
C10-C5,1.546
C17:C11,1.398
C1-H18,1.085
C1-H19,1.092
C1-H20,1.090
C4-H21,1.095
C4-H22,1.091
C5-H23,1.093
C6-H24,1.085
C7-H25,1.083
C8-H26,1.094
C8-H27,1.092
C9-H28,1.091
C9-H29,1.094
C10-H30,1.096
C12-H31,1.081
C13-H32,1.080
C16-H33,1.080
C17-H34,1.082

angle,value (degrees)
C1-C2-O3,122.1
C1-C2-C4,116.8
O3-C2-C4,121.1
C2-C4-C5,113.4
C4-C5-C6,111.3
C4-C5-C10,112.7
C6-C5-C10,110.9
C5-C6-C7,124.6
C6-C7-C8,122.9
C7-C8-C9,111.2
C8-C9-C10,110.4
C9-C10-C11,114.0
C9-C10-C5,110.2
C11-C10-C5,111.7

### CC(=O)C[C@@H]1C=CCC[C@H]1c1ccc(F)cc1

bond,length (Å)
C1-C2,1.507
C2=O3,1.212
C2-C4,1.513
C4-C5,1.524
C5-C6,1.505
C6=C7,1.335
C7-C8,1.500
C8-C9,1.523
C9-C10,1.530
C10-C11,1.508
C11:C12,1.394
C12:C13,1.392
C13:C14,1.381
C14-F15,1.344
C14:C16,1.384
C16:C17,1.389
C10-C5,1.535
C17:C11,1.397
C1-H18,1.091
C1-H19,1.085
C1-H20,1.090
C4-H21,1.094
C4-H22,1.096
C5-H23,1.095
C6-H24,1.083
C7-H25,1.083
C8-H26,1.095
C8-H27,1.092
C9-H28,1.091
C9-H29,1.093
C10-H30,1.097
C12-H31,1.082
C13-H32,1.080
C16-H33,1.080
C17-H34,1.082

angle,value (degrees)
C1-C2-O3,121.8
C1-C2-C4,116.1
O3-C2-C4,122.1
C2-C4-C5,114.2
C4-C5-C6,110.7
C4-C5-C10,110.8
C6-C5-C10,111.1
C5-C6-C7,124.0
C6-C7-C8,123.3
C7-C8-C9,111.4
C8-C9-C10,110.7
C9-C10-C11,111.9
C9-C10-C5,109.9
C11-C10-C5,112.1